Isomers, computed (gas phase, 298.15 K)

C7H11FO (±0.19 kcal/mol):

{"isomer": "CO/C=C(\\CF)C1CC1", "relative_enthalpy_kcal_per_mol": 0.0}
{"isomer": "CO/C=C(/CF)C1CC1", "relative_enthalpy_kcal_per_mol": 0.1}

C2H4N2O3 (±0.3 kcal/mol):

{"isomer": "O=NCC[N+](=O)[O-]", "relative_enthalpy_kcal_per_mol": 66.8}
{"isomer": "C/C(=N\\O)[N+](=O)[O-]", "relative_enthalpy_kcal_per_mol": 52.2}
{"isomer": "O=[N+]([O-])N1C[C@H]1O", "relative_enthalpy_kcal_per_mol": 55.4}
{"isomer": "NC(=O)CON=O", "relative_enthalpy_kcal_per_mol": 0.0}
{"isomer": "C[C@H](N=O)[N+](=O)[O-]", "relative_enthalpy_kcal_per_mol": 67.1}
{"isomer": "O=[N+]([O-])[C@H]1N[C@@H]1O", "relative_enthalpy_kcal_per_mol": 38.9}

C9H14O3 (±0.5 kcal/mol):

{"isomer": "C=C[C@H](CC)O/C=C\\CC(=O)O", "relative_enthalpy_kcal_per_mol": 0.0}
{"isomer": "C=C(C)CC(=O)C(=O)CCOC", "relative_enthalpy_kcal_per_mol": 11.3}
{"isomer": "C=C[C@H](OC)O/C=C\\CC(C)=O", "relative_enthalpy_kcal_per_mol": 24.3}
{"isomer": "O=C(O)CCO/C=C/C1CCC1", "relative_enthalpy_kcal_per_mol": 6.1}
{"isomer": "C=C[C@H](O/C=C/COC)[C@H]1CO1", "relative_enthalpy_kcal_per_mol": 61.7}
{"isomer": "O=C(CCCO)C(=O)CC1CC1", "relative_enthalpy_kcal_per_mol": 9.6}

C9H8OS (±0.2 kcal/mol):

{"isomer": "CC#C[C@H]1O[C@@H]1c1cccs1", "relative_enthalpy_kcal_per_mol": 0.0}
{"isomer": "CC#C[C@H]1O[C@H]1c1cccs1", "relative_enthalpy_kcal_per_mol": 0.4}

C11H14O (±0.2 kcal/mol):

{"isomer": "C#CC/C=C\\C(=O)CC1CCC1", "relative_enthalpy_kcal_per_mol": 1.9}
{"isomer": "C#CC/C=C/C(=O)CC1CCC1", "relative_enthalpy_kcal_per_mol": 0.0}

C10H11BrFN7O4S (±0.3 kcal/mol):

{"isomer": "C[C@H](c1nnn[nH]1)[C@H]([N+](=O)[O-])[C@](Br)(Oc1nsc(F)n1)[C@H](C)C=O", "relative_enthalpy_kcal_per_mol": 4.1}
{"isomer": "C[C@H](c1nnn[nH]1)[C@H]([N+](=O)[O-])[C@@](Br)(Oc1nsc(F)n1)[C@H](C)C=O", "relative_enthalpy_kcal_per_mol": 0.0}
{"isomer": "C[C@H](c1nnn[nH]1)[C@@H]([N+](=O)[O-])[C@@](Br)(Oc1nsc(F)n1)[C@H](C)C=O", "relative_enthalpy_kcal_per_mol": 2.9}
{"isomer": "C[C@H](c1nnn[nH]1)[C@@H]([N+](=O)[O-])[C@](Br)(Oc1nsc(F)n1)[C@H](C)C=O", "relative_enthalpy_kcal_per_mol": 2.0}

C8H12F3NO3S2 (±0.3 kcal/mol):

{"isomer": "CO[C@H]1NCO[C@H]2SCS[C@H]2[C@H]1OC(F)(F)F", "relative_enthalpy_kcal_per_mol": 0.5}
{"isomer": "CO[C@H]1NCO[C@H]2SCS[C@@H]2[C@H]1OC(F)(F)F", "relative_enthalpy_kcal_per_mol": 0.5}
{"isomer": "CO[C@H]1NCO[C@H]2SCS[C@@H]2[C@@H]1OC(F)(F)F", "relative_enthalpy_kcal_per_mol": 0.0}
{"isomer": "CO[C@H]1NCO[C@H]2SCS[C@H]2[C@@H]1OC(F)(F)F", "relative_enthalpy_kcal_per_mol": 0.1}

C12H11ClN6O3 (±0.3 kcal/mol):

{"isomer": "CC(=O)c1cnn(/C(=N/O)NC(=O)Nc2ccncc2)c1Cl", "relative_enthalpy_kcal_per_mol": 0.0}
{"isomer": "CC(=O)c1cnn(/C(=N\\O)NC(=O)Nc2ccncc2)c1Cl", "relative_enthalpy_kcal_per_mol": 1.4}